## Enthalpies of isomers, calculated (isolated molecules, 298.15 K)

### C15H15NOS (±0.8 kcal/mol)

isomer: ΔH relative to the lowest isomer listed (kcal/mol)
C=Cc1cnccc1SCc1cccc(CO)c1: 30.7
O=C(Cc1ccncc1)SCCc1ccccc1: 9.7
Cc1ccc(CSC(=O)Cc2ccncc2)cc1: 9.1
CSc1cccc(NC(=O)Cc2ccccc2)c1: 0.8
O=C(N[C@H](S)Cc1ccccc1)c1ccccc1: 0.0

### C12H11N5O3 (±0.3 kcal/mol)

O/N=C\c1cccc(/C(COc2ncncn2)=N\O)c1: 4.2
O/N=C\c1cccc(/C(COc2ncncn2)=N/O)c1: 2.2
O/N=C/c1cccc(/C(COc2ncncn2)=N\O)c1: 2.2
O/N=C(\COc1ncncn1)c1cccc(/C=N/O)c1: 0.0

### C10H12 (±0.2 kcal/mol)

C[C@H]1C[C@H]1c1ccccc1: 1.1
C[C@H]1C[C@@H]1c1ccccc1: 0.0

### C10H16O4 (±0.2 kcal/mol)

C=C[C@H](COC)OC/C=C/CC(=O)O: 2.8
C=C[C@H](COC)OC/C=C\CC(=O)O: 0.0

### C11H11NO3 (±0.7 kcal/mol)

C=C(/C=C/OC)c1ccc([N+](=O)[O-])cc1: 114.8
O=C(/C=C/Cc1ccccc1)C[N+](=O)[O-]: 98.4
CC(=O)C(=O)/C=C/[C@H](O)c1ccncc1: 48.0
COc1ccc(CC(=O)[C@H](O)C#N)cc1: 44.8
COC(=O)COCc1ccc(C#N)cc1: 36.7
COC(=O)c1cc2cccc(OC)c2[nH]1: 20.3
COC(=O)c1cccc2cc(OC)[nH]c12: 17.3
C=Cc1cccc(C(=O)NCC(=O)O)c1: 9.0
C=Cc1cccc(NC(=O)CC(=O)O)c1: 7.6
CC(=O)CC(=O)c1cccc(C(N)=O)c1: 5.8
CC(=O)NC(=O)CC(=O)c1ccccc1: 2.8
Cc1ccc([C@H]2C(=O)NC(=O)[C@@H]2O)cc1: 0.0

### C6H7F3O2 (±0.2 kcal/mol)

O=C(/C=C(/O)CF)CC(F)F: 6.5
O=C(/C=C(\O)CF)CC(F)F: 0.0

### C8H8O4 (±0.2 kcal/mol)

C#C/C=C\C(=O)OCC(=O)OC: 2.6
C#C/C=C/C(=O)OCC(=O)OC: 0.0

### C14H22ClF2NO2S (±0.3 kcal/mol)

CC(C)(C/C=N\O)[C@H]1SCC[C@H]2C[C@@H](C(F)F)OC[C@]21Cl: 2.8
CC(C)(C/C=N/O)[C@H]1SCC[C@@H]2C[C@H](C(F)F)OC[C@]21Cl: 1.3
CC(C)(C/C=N\O)[C@H]1SCC[C@@H]2C[C@H](C(F)F)OC[C@@]21Cl: 0.5
CC(C)(C/C=N/O)[C@H]1SCC[C@H]2C[C@H](C(F)F)OC[C@]21Cl: 0.0